Electron affinities of radicals, computed (isolated molecules, 298.15 K, machine-learned potential, ±0.5 kcal/mol):

radical	anion	electron affinity (kcal/mol)
CN(C)CN(C)C(=O)[CH]O	CN(C)CN(C)C(=O)[CH-]O	26.7
CN(C)CN(C)C(=O)CC[NH]	CN(C)CN(C)C(=O)CC[NH-]	28.6
CN(C)CN(C)C(=O)[CH]C1CC1	CN(C)CN(C)C(=O)[CH-]C1CC1	34.4
CN(C)CN(C)C(=O)[CH]F	CN(C)CN(C)C(=O)[CH-]F	37.1
CN(C)CN(C)C(=O)[CH]CN	CN(C)CN(C)C(=O)[CH-]CN	41.0
CN(C)CN(C)C(=O)[CH]Cc1ccccc1	CN(C)CN(C)C(=O)[CH-]Cc1ccccc1	41.5
CN(C)CN(C)C(=O)[CH]Cl	CN(C)CN(C)C(=O)[CH-]Cl	42.9
CN(C)CN(C)C(=O)[CH]c1ccccc1	CN(C)CN(C)C(=O)[CH-]c1ccccc1	44.1
CN(C)CN(C)C(=O)[CH]CO	CN(C)CN(C)C(=O)[CH-]CO	44.6
[CH2]S(=O)(=O)CC(=O)N(C)CN(C)C	[CH2-]S(=O)(=O)CC(=O)N(C)CN(C)C	54.9
CN(C)CN(C)C(=O)C[O]	CN(C)CN(C)C(=O)C[O-]	55.9
CN(C)CN(C)C(=O)CC[O]	CN(C)CN(C)C(=O)CC[O-]	55.9
CN(C)CN(C)C(=O)[CH]C=O	CN(C)CN(C)C(=O)[CH-]C=O	62.8
CN(C)CN(C)C(=O)[CH]S(C)(=O)=O	CN(C)CN(C)C(=O)[CH-]S(C)(=O)=O	68.2
CN(CBr)C(=O)[CH]C#N	CN(CBr)C(=O)[CH-]C#N	72.4